Bonds broken and formed, computed (isolated molecules, 298.15 K, bond dissociation enthalpies in kcal/mol, machine-learned potential, ±0.6 kcal/mol)

OCC(CO)CCl + ClCl -> OCC(Cl)CO + ClCCl: ΔH -18.3 kcal/mol
  broken: C-C in OCC(CO)CCl 89.6, Cl-Cl in ClCl 57.8
  formed: C-Cl in OCC(Cl)CO 86.9, C-Cl in ClCCl 78.8

C=CC(OC=CC(=O)O)C(=O)O + Br -> O=C(O)C=CBr + C=CC(O)C(=O)O: ΔH -0.4 kcal/mol
  broken: C-O in C=CC(OC=CC(=O)O)C(=O)O 102.3, Br-H in Br 87.2
  formed: C-Br in O=C(O)C=CBr 80.6, O-H in C=CC(O)C(=O)O 109.3

O=C(O)c1nc2ccc(C(F)(F)F)cc2[nH]1 + [H][H] -> O=C(O)c1nc2ccccc2[nH]1 + FC(F)F: ΔH -5.3 kcal/mol
  broken: C-C in O=C(O)c1nc2ccc(C(F)(F)F)cc2[nH]1 110.5, H-H in [H][H] 104.1
  formed: C-H in O=C(O)c1nc2ccccc2[nH]1 113.3, C-H in FC(F)F 106.6

N#Cc1ccc(CC(N)C#N)cc1 + C -> CN + N#CCCc1ccc(C#N)cc1: ΔH 6.5 kcal/mol
  broken: N-C in N#Cc1ccc(CC(N)C#N)cc1 79.7, C-H in C 104.7
  formed: N-C in CN 84.2, C-H in N#CCCc1ccc(C#N)cc1 93.7